Calculated tautomers (gas phase, 298.15 K, ±2 kJ/mol)

tautomer A	tautomer B	ΔH (A to B) (kJ/mol)	ΔG (A to B) (kJ/mol)
C=C(O)N1CCC(C(=O)O)C1	CC(=O)N1CCC(C(=O)O)C1	-102	-103
C=C(O)N1CCC(=C(O)O)C1	CC(=O)N1CCC(C(=O)O)C1	-205	-204
CC(=O)N1CCC(=C(O)O)C1	CC(=O)N1CCC(C(=O)O)C1	-106	-103
COC(O)=C1CCC(C)CC1	COC(=O)C1CCC(C)CC1	-125	-124
NCC=CC(F)=CO	NCC=CC(F)C=O	-6	-9